Conformers, computed (isolated molecules, atoms numbered as in the SMILES, hydrogens last, ±0.4 kJ/mol)

ON[C@@H]1CCc2nnoc2[C@@H]1/N=C\[C@@H]1CCCS1:

conformer: shape | ΔE (kJ/mol)
1: H19-O1-N2-C3 127°; O1-N2-C3-C4 178°; C10-C11-N12-C13 85°; N12-C13-C14-C15 -124° | 0.0
2: H19-O1-N2-C3 -125°; O1-N2-C3-C4 -56°; C10-C11-N12-C13 84°; N12-C13-C14-C15 -124° | 4.5
3: H19-O1-N2-C3 -125°; O1-N2-C3-C4 -172°; C10-C11-N12-C13 88°; N12-C13-C14-C15 -126° | 11.8
4: H19-O1-N2-C3 -127°; O1-N2-C3-C4 -59°; C10-C11-N12-C13 115°; N12-C13-C14-C15 -85° | 14.4

ON[C@@H]1CCc2nnoc2[C@@H]1/N=C\[C@H]1CCCS1:

1: H19-O1-N2-C3 125°; O1-N2-C3-C4 177°; C10-C11-N12-C13 96°; N12-C13-C14-C15 101° | 0.0
2: H19-O1-N2-C3 123°; O1-N2-C3-C4 175°; C10-C11-N12-C13 123°; N12-C13-C14-C15 133° | 0.5
3: H19-O1-N2-C3 126°; O1-N2-C3-C4 177°; C10-C11-N12-C13 94°; N12-C13-C14-C15 87° | 0.9
4: H19-O1-N2-C3 -124°; O1-N2-C3-C4 -57°; C10-C11-N12-C13 85°; N12-C13-C14-C15 122° | 5.1

ON[C@@H]1CN[C@@H](B(O)O)C1:

1: H11-O1-N2-C3 129°; O1-N2-C3-C4 -78°; N5-C6-B7-O8 166°; C6-B7-O8-H18 179°; C6-B7-O9-H19 2°; hydrogen bond O9-H···N5 2.11 Å | 0.0
2: H11-O1-N2-C3 -132°; O1-N2-C3-C4 65°; N5-C6-B7-O8 165°; C6-B7-O8-H18 -1°; C6-B7-O9-H19 1°; hydrogen bond O9-H···N5 2.12 Å | 18.3
3: H11-O1-N2-C3 126°; O1-N2-C3-C4 -72°; N5-C6-B7-O8 -142°; C6-B7-O8-H18 4°; C6-B7-O9-H19 179° | 20.9
4: H11-O1-N2-C3 129°; O1-N2-C3-C4 55°; N5-C6-B7-O8 -139°; C6-B7-O8-H18 4°; C6-B7-O9-H19 180° | 25.2
5: H11-O1-N2-C3 -125°; O1-N2-C3-C4 -53°; N5-C6-B7-O8 132°; C6-B7-O8-H18 179°; C6-B7-O9-H19 179° | 39.0

ON[C@@H]1CN[C@H](B(O)O)C1:

1: H11-O1-N2-C3 -123°; O1-N2-C3-C4 72°; N5-C6-B7-O8 11°; C6-B7-O8-H18 0°; C6-B7-O9-H19 -178°; hydrogen bond O8-H···N5 2.16 Å | 0.0
2: H11-O1-N2-C3 -124°; O1-N2-C3-C4 -55°; N5-C6-B7-O8 148°; C6-B7-O8-H18 -5°; C6-B7-O9-H19 -177° | 8.8
3: H11-O1-N2-C3 125°; O1-N2-C3-C4 47°; N5-C6-B7-O8 163°; C6-B7-O8-H18 -3°; C6-B7-O9-H19 2°; hydrogen bond O9-H···N5 2.19 Å | 15.1
4: H11-O1-N2-C3 127°; O1-N2-C3-C4 -79°; N5-C6-B7-O8 -26°; C6-B7-O8-H18 -178°; C6-B7-O9-H19 176° | 19.2
5: H11-O1-N2-C3 -127°; O1-N2-C3-C4 64°; N5-C6-B7-O8 -27°; C6-B7-O8-H18 -177°; C6-B7-O9-H19 176° | 25.6

ON[C@@H]1CN[C@@H](NCc2cscn2)O[C@@H](C(F)(F)F)C[C@]1(O)Cl:

1: H24-O1-N2-C3 -119°; O1-N2-C3-C4 -60°; N5-C6-N7-C8 179°; C6-N7-C8-C9 -178°; N7-C8-C9-C10 -125° | 0.0
2: H24-O1-N2-C3 -120°; O1-N2-C3-C4 -61°; N5-C6-N7-C8 -178°; C6-N7-C8-C9 81°; N7-C8-C9-C10 115° | 2.9
3: H24-O1-N2-C3 -120°; O1-N2-C3-C4 -73°; N5-C6-N7-C8 -61°; C6-N7-C8-C9 -53°; N7-C8-C9-C10 -100° | 3.8
4: H24-O1-N2-C3 -132°; O1-N2-C3-C4 72°; N5-C6-N7-C8 -69°; C6-N7-C8-C9 -60°; N7-C8-C9-C10 119°; hydrogen bond O22-H···O14 1.93 Å | 9.3
5: H24-O1-N2-C3 115°; O1-N2-C3-C4 -178°; N5-C6-N7-C8 -74°; C6-N7-C8-C9 -75°; N7-C8-C9-C10 -110°; hydrogen bond O22-H···O1 1.73 Å | 11.7

ON[C@@H]1CN[C@H](NCc2cscn2)O[C@@H](C(F)(F)F)C[C@@]1(O)Cl:

1: H24-O1-N2-C3 -128°; O1-N2-C3-C4 75°; N5-C6-N7-C8 176°; C6-N7-C8-C9 175°; N7-C8-C9-C10 132°; hydrogen bond O22-H···O1 2.06 Å | 0.0
2: H24-O1-N2-C3 127°; O1-N2-C3-C4 -67°; N5-C6-N7-C8 164°; C6-N7-C8-C9 -63°; N7-C8-C9-C10 120° | 6.1
3: H24-O1-N2-C3 127°; O1-N2-C3-C4 -67°; N5-C6-N7-C8 162°; C6-N7-C8-C9 -64°; N7-C8-C9-C10 121° | 6.2
4: H24-O1-N2-C3 -124°; O1-N2-C3-C4 76°; N5-C6-N7-C8 77°; C6-N7-C8-C9 64°; N7-C8-C9-C10 101°; hydrogen bond O22-H···O1 1.91 Å | 19.3
5: H24-O1-N2-C3 -127°; O1-N2-C3-C4 -66°; N5-C6-N7-C8 158°; C6-N7-C8-C9 -66°; N7-C8-C9-C10 132°; hydrogen bond N2-H···N5 2.28 Å | 26.3